## Calculated electron affinities of radicals (isolated molecules, 298.15 K, from a machine-learned potential, ±0.5 kcal/mol)

radical	anion	electron affinity (kcal/mol)
CC(C)(C[NH])[N+](=O)[O-]	CC(C)(C[NH-])[N+](=O)[O-]	37.0
COC(=O)[C](C)OC(C)=O	COC(=O)[C-](C)OC(C)=O	40.8
[CH2]C(=O)OC(C)C(=O)OC	[CH2-]C(=O)OC(C)C(=O)OC	45.7
CC(=O)C[CH]S(=O)(=O)O	CC(=O)C[CH-]S(=O)(=O)O	52.9
CC(=O)CCS([O])(=O)=O	CC(=O)CCS(=O)(=O)[O-]	108.8